**Reaction enthalpies from bond strengths, computed (isolated molecules, 298.15 K, bond dissociation enthalpies in kJ/mol, machine-learned potential, ±2 kJ/mol)**

CC(C)(C)CNc1cccc(Cl)c1 + [H][H] → CC(C)CNc1cccc(Cl)c1 + C; broken C-C in CC(C)(C)CNc1cccc(Cl)c1 366.0, H-H in [H][H] 435.4; formed C-H in CC(C)CNc1cccc(Cl)c1 408.0, C-H in C 438.0; ΔH 801.4 - 846.0 = -44.6 kJ/mol